# Deprotonation enthalpies of C#Cc1nc(-c2ccccc2)cs1 (calculated, gas phase, 298.15 K, machine-learned potential, ±0.02 eV)

ion formed: atom, deprotonation enthalpy (eV)
[C-]#Cc1nc(-c2ccccc2)cs1: C, 15.626